Computed tautomeric equilibria (gas phase, 298.15 K, from a machine-learned potential, ±0.016 eV):

tautomer A: tautomer B, ΔH (A to B) (eV), ΔG (A to B) (eV)
CC(C)CC(=O)CN: CC(C)CC(O)C=N, 0.332, 0.375
CC(C)CC(=O)CN: CC(C)CC(O)=CN, 0.375, 0.382
CC(C)CC(=O)CN: CC(C)C=C(O)CN, 0.402, 0.435
CC(C)CC(=O)COO: CC(C)C=C(O)COO, 0.478, 0.445
CC(C)CC(=O)COO: CC(C)CC(O)=COO, 0.371, 0.334
CC(C)CC(=O)CS: CC(C)CC(O)C=S, 0.583, 0.603
CC(C)CC(=O)CS: CC(C)CC(O)=CS, 0.241, 0.257
CC(C)CC(=O)CS: CC(C)C=C(O)CS, 0.413, 0.420